## Bond dissociation enthalpies (computed, isolated molecules, 298.15 K, ±0.5 kcal/mol)

### CS(=O)c1ccn[nH]1

{"bond": "C-H", "radicals_formed": "CS(=O)c1[c]cn[nH]1 + [H] (hydrogen atom)", "bond_dissociation_enthalpy_kcal_per_mol": 120.9}
{"bond": "C-H", "radicals_formed": "CS(=O)c1c[c]n[nH]1 + [H] (hydrogen atom)", "bond_dissociation_enthalpy_kcal_per_mol": 117.6}
{"bond": "N-H", "radicals_formed": "CS(=O)C1=CC=N[N]1 + [H] (hydrogen atom)", "bond_dissociation_enthalpy_kcal_per_mol": 106.9}
{"bond": "C-H", "radicals_formed": "[CH2]S(=O)c1ccn[nH]1 + [H] (hydrogen atom)", "bond_dissociation_enthalpy_kcal_per_mol": 103.2}
{"bond": "C-S", "radicals_formed": "C[S]=O + [c]1ccn[nH]1", "bond_dissociation_enthalpy_kcal_per_mol": 71.1}
{"bond": "C-S", "radicals_formed": "[CH3] (methyl radical) + O=[S]c1ccn[nH]1", "bond_dissociation_enthalpy_kcal_per_mol": 51.4}

### CSc1cc(Br)n[nH]1

{"bond": "C-H", "radicals_formed": "CSc1[c]c(Br)n[nH]1 + [H] (hydrogen atom)", "bond_dissociation_enthalpy_kcal_per_mol": 121.9}
{"bond": "N-H", "radicals_formed": "CSC1=CC(Br)=N[N]1 + [H] (hydrogen atom)", "bond_dissociation_enthalpy_kcal_per_mol": 95.7}
{"bond": "C-H", "radicals_formed": "[CH2]Sc1cc(Br)n[nH]1 + [H] (hydrogen atom)", "bond_dissociation_enthalpy_kcal_per_mol": 95.0}
{"bond": "C-S", "radicals_formed": "C[S] + Brc1c[c][nH]n1", "bond_dissociation_enthalpy_kcal_per_mol": 92.2}
{"bond": "C-Br", "radicals_formed": "CSc1c[c]n[nH]1 + [Br] (bromine atom)", "bond_dissociation_enthalpy_kcal_per_mol": 83.6}
{"bond": "C-S", "radicals_formed": "[CH3] (methyl radical) + [S]c1cc(Br)n[nH]1", "bond_dissociation_enthalpy_kcal_per_mol": 63.0}

### CSc1cc(C#N)n[nH]1

{"bond": "C-C", "radicals_formed": "CSc1c[c]n[nH]1 + [C]#N", "bond_dissociation_enthalpy_kcal_per_mol": 135.6}
{"bond": "C-H", "radicals_formed": "CSc1[c]c(C#N)n[nH]1 + [H] (hydrogen atom)", "bond_dissociation_enthalpy_kcal_per_mol": 122.0}
{"bond": "N-H", "radicals_formed": "CSC1=CC(C#N)=N[N]1 + [H] (hydrogen atom)", "bond_dissociation_enthalpy_kcal_per_mol": 97.3}
{"bond": "C-H", "radicals_formed": "[CH2]Sc1cc(C#N)n[nH]1 + [H] (hydrogen atom)", "bond_dissociation_enthalpy_kcal_per_mol": 95.4}
{"bond": "C-S", "radicals_formed": "C[S] + N#Cc1c[c][nH]n1", "bond_dissociation_enthalpy_kcal_per_mol": 93.0}
{"bond": "C-S", "radicals_formed": "[CH3] (methyl radical) + N#Cc1cc([S])[nH]n1", "bond_dissociation_enthalpy_kcal_per_mol": 64.3}

### CSc1cc(C(N)=O)n[nH]1

{"bond": "C-H", "radicals_formed": "CSc1[c]c(C(N)=O)n[nH]1 + [H] (hydrogen atom)", "bond_dissociation_enthalpy_kcal_per_mol": 122.3}
{"bond": "N-H", "radicals_formed": "CSc1cc(C([NH])=O)n[nH]1 + [H] (hydrogen atom)", "bond_dissociation_enthalpy_kcal_per_mol": 115.1}
{"bond": "C-C", "radicals_formed": "CSc1c[c]n[nH]1 + N[C]=O", "bond_dissociation_enthalpy_kcal_per_mol": 107.5}
{"bond": "C-N", "radicals_formed": "CSc1cc([C]=O)n[nH]1 + [NH2] (amino radical)", "bond_dissociation_enthalpy_kcal_per_mol": 101.8}
{"bond": "N-H", "radicals_formed": "CSC1=CC(C(N)=O)=N[N]1 + [H] (hydrogen atom)", "bond_dissociation_enthalpy_kcal_per_mol": 96.6}
{"bond": "C-H", "radicals_formed": "[CH2]Sc1cc(C(N)=O)n[nH]1 + [H] (hydrogen atom)", "bond_dissociation_enthalpy_kcal_per_mol": 95.2}
{"bond": "C-S", "radicals_formed": "C[S] + NC(=O)c1c[c][nH]n1", "bond_dissociation_enthalpy_kcal_per_mol": 92.8}
{"bond": "C-S", "radicals_formed": "[CH3] (methyl radical) + NC(=O)c1cc([S])[nH]n1", "bond_dissociation_enthalpy_kcal_per_mol": 63.5}

### CSc1cc(C)n[nH]1

{"bond": "C-H", "radicals_formed": "CSc1[c]c(C)n[nH]1 + [H] (hydrogen atom)", "bond_dissociation_enthalpy_kcal_per_mol": 120.3}
{"bond": "C-C", "radicals_formed": "CSc1c[c]n[nH]1 + [CH3] (methyl radical)", "bond_dissociation_enthalpy_kcal_per_mol": 108.2}
{"bond": "N-H", "radicals_formed": "CSC1=CC(C)=N[N]1 + [H] (hydrogen atom)", "bond_dissociation_enthalpy_kcal_per_mol": 95.6}
{"bond": "C-H", "radicals_formed": "[CH2]Sc1cc(C)n[nH]1 + [H] (hydrogen atom)", "bond_dissociation_enthalpy_kcal_per_mol": 94.2}
{"bond": "C-S", "radicals_formed": "C[S] + Cc1c[c][nH]n1", "bond_dissociation_enthalpy_kcal_per_mol": 91.7}
{"bond": "C-H", "radicals_formed": "[CH2]c1cc(SC)[nH]n1 + [H] (hydrogen atom)", "bond_dissociation_enthalpy_kcal_per_mol": 91.2}
{"bond": "C-S", "radicals_formed": "[CH3] (methyl radical) + Cc1cc([S])[nH]n1", "bond_dissociation_enthalpy_kcal_per_mol": 61.6}

### CSc1cc(C2CC2)[nH]n1

{"bond": "C-H", "radicals_formed": "CSc1[c]c(C2CC2)[nH]n1 + [H] (hydrogen atom)", "bond_dissociation_enthalpy_kcal_per_mol": 120.8}
{"bond": "C-C", "radicals_formed": "CSc1c[c][nH]n1 + [CH]1CC1", "bond_dissociation_enthalpy_kcal_per_mol": 119.8}
{"bond": "C-H", "radicals_formed": "CSc1cc(C2[CH]C2)[nH]n1 + [H] (hydrogen atom)", "bond_dissociation_enthalpy_kcal_per_mol": 108.4}
{"bond": "C-H", "radicals_formed": "CSc1cc([C]2CC2)[nH]n1 + [H] (hydrogen atom)", "bond_dissociation_enthalpy_kcal_per_mol": 98.1}
{"bond": "C-H", "radicals_formed": "[CH2]Sc1cc(C2CC2)[nH]n1 + [H] (hydrogen atom)", "bond_dissociation_enthalpy_kcal_per_mol": 94.6}
{"bond": "N-H", "radicals_formed": "CSC1=N[N]C(C2CC2)=C1 + [H] (hydrogen atom)", "bond_dissociation_enthalpy_kcal_per_mol": 93.2}
{"bond": "C-S", "radicals_formed": "C[S] + [c]1cc(C2CC2)[nH]n1", "bond_dissociation_enthalpy_kcal_per_mol": 91.2}
{"bond": "C-S", "radicals_formed": "[CH3] (methyl radical) + [S]c1cc(C2CC2)[nH]n1", "bond_dissociation_enthalpy_kcal_per_mol": 67.8}

### CSc1cc(F)[nH]n1

{"bond": "C-F", "radicals_formed": "CSc1c[c][nH]n1 + [F] (fluorine atom)", "bond_dissociation_enthalpy_kcal_per_mol": 128.0}
{"bond": "C-H", "radicals_formed": "CSc1[c]c(F)[nH]n1 + [H] (hydrogen atom)", "bond_dissociation_enthalpy_kcal_per_mol": 122.6}
{"bond": "C-H", "radicals_formed": "[CH2]Sc1cc(F)[nH]n1 + [H] (hydrogen atom)", "bond_dissociation_enthalpy_kcal_per_mol": 95.1}
{"bond": "N-H", "radicals_formed": "CSC1=N[N]C(F)=C1 + [H] (hydrogen atom)", "bond_dissociation_enthalpy_kcal_per_mol": 92.8}
{"bond": "C-S", "radicals_formed": "C[S] + Fc1c[c]n[nH]1", "bond_dissociation_enthalpy_kcal_per_mol": 91.2}
{"bond": "C-S", "radicals_formed": "[CH3] (methyl radical) + Fc1cc([S])n[nH]1", "bond_dissociation_enthalpy_kcal_per_mol": 69.1}

### CSc1cc(N(C)C)n[nH]1

{"bond": "C-H", "radicals_formed": "CSc1[c]c(N(C)C)n[nH]1 + [H] (hydrogen atom)", "bond_dissociation_enthalpy_kcal_per_mol": 120.3}
{"bond": "C-N", "radicals_formed": "CSc1c[c]n[nH]1 + C[N]C", "bond_dissociation_enthalpy_kcal_per_mol": 101.3}
{"bond": "C-H", "radicals_formed": "[CH2]Sc1cc(N(C)C)n[nH]1 + [H] (hydrogen atom)", "bond_dissociation_enthalpy_kcal_per_mol": 95.4}
{"bond": "C-S", "radicals_formed": "C[S] + CN(C)c1c[c][nH]n1", "bond_dissociation_enthalpy_kcal_per_mol": 92.7}
{"bond": "C-H", "radicals_formed": "[CH2]N(C)c1cc(SC)[nH]n1 + [H] (hydrogen atom)", "bond_dissociation_enthalpy_kcal_per_mol": 91.4}
{"bond": "N-H", "radicals_formed": "CSC1=CC(N(C)C)=N[N]1 + [H] (hydrogen atom)", "bond_dissociation_enthalpy_kcal_per_mol": 86.6}
{"bond": "C-N", "radicals_formed": "C[N]c1cc(SC)[nH]n1 + [CH3] (methyl radical)", "bond_dissociation_enthalpy_kcal_per_mol": 71.9}
{"bond": "C-S", "radicals_formed": "[CH3] (methyl radical) + CN(C)c1cc([S])[nH]n1", "bond_dissociation_enthalpy_kcal_per_mol": 61.4}